Geometry (calculated, gas phase, Å, at the energy minimum)

21
C5H10N2O4
O -3.1008 0.5269 -3.0713
C 0.4377 0.0383 1.0448
C 2.6705 -1.0448 0.5487
H 3.3865 -1.2849 -0.2352
H 3.1611 -0.4182 1.2892
H 0.1781 -0.8599 1.6088
H 1.7531 0.5696 -0.5571
H 2.3791 -1.9769 1.0338
O -1.5378 -0.5301 -0.1528
H -3.2605 -1.0335 -1.0655
O -0.9999 0.2661 -2.5732
N -2.1860 0.2464 -2.3170
C 1.4551 -0.3439 -0.0362
H 0.3609 1.2101 2.7094
C -2.6255 -0.1670 -0.9286
C -0.8227 0.5229 0.3604
H 1.1304 1.8931 1.4597
H 0.9653 -0.9787 -0.7738
O -1.1784 1.6604 0.2415
H -3.1672 0.6874 -0.5364
N 1.0010 1.0168 1.9509
SMILES: CC[C@@H](N)C(=O)OC[N+](=O)[O-]

20
C4H11NO3S
H 2.5621 -0.9739 -1.9397
S -1.0094 0.7231 1.7636
C -0.0795 -1.2882 -1.9985
H 1.8362 0.4914 -1.2535
H 2.6820 -0.6621 -0.2043
H -0.6664 -1.7288 0.5076
H -0.4058 -0.2687 -2.2309
H -0.9579 -1.8963 -1.7919
H 0.4281 -1.6972 -2.8698
O -0.0611 0.6944 2.8299
C -1.3872 2.3874 1.3575
H -2.0374 2.3960 0.4889
H -1.8982 2.7997 2.2232
O -0.2973 0.3203 0.4234
H -0.4610 2.9204 1.1699
N 0.8211 -1.3358 -0.8596
H 0.9092 -1.1953 1.1912
C 2.0371 -0.5706 -1.0760
O -2.2190 -0.0219 1.8992
C 0.2047 -1.0939 0.3699
SMILES: CN(C)COS(C)(=O)=O